**Calculated proton affinities (gas phase, 298.15 K, machine-learned potential, ±0.6 kcal/mol)**

**C=CC(OCC=CS)P(C)C**

ion formed,atom,proton affinity (kcal/mol)
C=CC(OCC=CS)[PH+](C)C,P,231.9
C=CC([OH+]CC=CS)P(C)C,O,207.4
C=CC(OCC=C[SH2+])P(C)C,S,192.1

**C=CC(OCC=CS)c1ccccc1**

ion formed,atom,proton affinity (kcal/mol)
C=CC([OH+]CC=CS)c1ccccc1,O,204.9
C=CC(OCC=C[SH2+])c1ccccc1,S,193.9

**C=CC(OCC=CS)c1cccs1**

ion formed,atom,proton affinity (kcal/mol)
C=CC([OH+]CC=CS)c1cccs1,O,207.4
C=CC(OCC=C[SH2+])c1cccs1,S,191.2

**C=CC(OCC=CSC)C(C)(C)C**

ion formed,atom,proton affinity (kcal/mol)
C=CC([OH+]CC=CSC)C(C)(C)C,O,212.0
C=CC(OCC=C[SH+]C)C(C)(C)C,S,204.4